Effects of one substituent, computed (gas phase, 298.15 K, machine-learned potential, ±2 kJ/mol):

Bond dissociation enthalpy

substituent: molecule, product, bond dissociation enthalpy (kJ/mol)
tert-butyl: CC(C)(C)CC=C=CC(F)(F)F, CC(C)(C)C[C]=C=CC(F)(F)F + [H], 365.9
chloro: FC(F)(F)C=C=CCCl, FC(F)(F)C=C=[C]CCl + [H], 382.5
methoxymethyl: COCCC=C=CC(F)(F)F, COCC[C]=C=CC(F)(F)F + [H], 371.9
H: CC=C=CC(F)(F)F, C[C]=C=CC(F)(F)F + [H], 368.9
4-pyridyl: FC(F)(F)C=C=CCc1ccncc1, FC(F)(F)C=C=[C]Cc1ccncc1 + [H], 374.4
ethyl: CCCC=C=CC(F)(F)F, CCC[C]=C=CC(F)(F)F + [H], 369.5
acetamido: CC(=O)NCC=C=CC(F)(F)F, CC(=O)NC[C]=C=CC(F)(F)F + [H], 382.6

Deprotonation enthalpy

substituent: molecule, product, deprotonation enthalpy (kJ/mol)
carbamoyl: NC(=O)c1ccc(N)[nH]1, NC(=O)c1ccc(N)[n-]1, 1437.9
bromo: Nc1ccc(Br)[nH]1, Nc1ccc(Br)[n-]1, 1445.1
amino: Nc1ccc(N)[nH]1, Nc1ccc(N)[n-]1, 1490.9
nitro: Nc1ccc([N+](=O)[O-])[nH]1, Nc1ccc([N+](=O)[O-])[n-]1, 1400.9
H: Nc1ccc[nH]1, Nc1ccc[n-]1, 1496.6
isopropyl: CC(C)c1ccc(N)[nH]1, CC(C)c1ccc(N)[n-]1, 1487.8
aminomethyl: NCc1ccc(N)[nH]1, NCc1ccc(N)[n-]1, 1481.1
cyano: N#Cc1ccc(N)[nH]1, N#Cc1ccc(N)[n-]1, 1412.3
chloro: Nc1ccc(Cl)[nH]1, Nc1ccc(Cl)[n-]1, 1449.0
methyl: Cc1ccc(N)[nH]1, Cc1ccc(N)[n-]1, 1497.4
formyl: Nc1ccc(C=O)[nH]1, Nc1ccc(C=O)[n-]1, 1437.8
hydroxy: Nc1ccc(O)[nH]1, Nc1ccc(O)[n-]1, 1470.4
methylthio: CSc1ccc(N)[nH]1, CSc1ccc(N)[n-]1, 1464.1
acetoxy: CC(=O)Oc1ccc(N)[nH]1, CC(=O)Oc1ccc(N)[n-]1, 1441.2
benzyl: Nc1ccc(Cc2ccccc2)[nH]1, Nc1ccc(Cc2ccccc2)[n-]1, 1477.7
methylsulfonyl: CS(=O)(=O)c1ccc(N)[nH]1, CS(=O)(=O)c1ccc(N)[n-]1, 1409.0
vinyl: C=Cc1ccc(N)[nH]1, C=Cc1ccc(N)[n-]1, 1469.7
methoxycarbonyl: COC(=O)c1ccc(N)[nH]1, COC(=O)c1ccc(N)[n-]1, 1454.0
dimethylamino: CN(C)c1ccc(N)[nH]1, CN(C)c1ccc(N)[n-]1, 1483.3
trifluoromethyl: Nc1ccc(C(F)(F)F)[nH]1, Nc1ccc(C(F)(F)F)[n-]1, 1427.4
ethynyl: C#Cc1ccc(N)[nH]1, C#Cc1ccc(N)[n-]1, 1458.0
methoxy: COc1ccc(N)[nH]1, COc1ccc(N)[n-]1, 1480.5
ethyl: CCc1ccc(N)[nH]1, CCc1ccc(N)[n-]1, 1491.6
acetamido: CC(=O)Nc1ccc(N)[nH]1, CC(=O)Nc1ccc(N)[n-]1, 1448.1
tert-butyl: CC(C)(C)c1ccc(N)[nH]1, CC(C)(C)c1ccc(N)[n-]1, 1483.5
hydroxymethyl: Nc1ccc(CO)[nH]1, Nc1ccc(CO)[n-]1, 1466.5
fluoro: Nc1ccc(F)[nH]1, Nc1ccc(F)[n-]1, 1453.1
mercapto: Nc1ccc(S)[nH]1, Nc1ccc(S)[n-]1, 1463.0
cyclopropyl: Nc1ccc(C2CC2)[nH]1, Nc1ccc(C2CC2)[n-]1, 1485.3
phenyl: Nc1ccc(-c2ccccc2)[nH]1, Nc1ccc(-c2ccccc2)[n-]1, 1451.6
carboxy: Nc1ccc(C(=O)O)[nH]1, Nc1ccc(C(=O)O)[n-]1, 1416.2